Enthalpies of isomers of C14H19NO2Si, calculated (gas phase, 298.15 K, ±0.8 kcal/mol)

| isomer | ΔH relative to the lowest isomer listed (kcal/mol) |
| --- | --- |
| Cc1ccc([C@@H]2C(=O)NC(=O)[C@H]2[Si](C)(C)C)cc1 | 0.0 |
| C[C@@]1([Si](C)(C)C)CCc2ccc3ocnc3c2O1 | 35.0 |